**Heats of reaction, computed (isolated molecules, 298.15 K, machine-learned potential, ±2 kJ/mol)**

reaction: type, heat of reaction (kJ/mol), Gibbs energy of reaction (kJ/mol)
CP(C)N=CC=CCl + Cl (hydrogen chloride) ⇌ CP(C)N=CCC(Cl)Cl: addition of hydrogen chloride to the C=C bond, -39.8, 3.8
CP(C)N=CC=CCl + ClCl (chlorine) ⇌ CP(CCl)N=CC=CCl + Cl (hydrogen chloride): chlorination of a saturated carbon, -107.2, -106.5
O=C(O)C1CSCS1 + ClCl (chlorine) ⇌ O=C(O)C1(Cl)CSCS1 + Cl (hydrogen chloride): chlorination of a saturated carbon, -104.2, -101.0
O=C(O)C1CSCS1 + OO (hydrogen peroxide) ⇌ O=C(O)C1CSCS1=O + O (water): oxidation of the sulfur atom with hydrogen peroxide, -218.9, -209.8
CCO[SiH3] + ClCl (chlorine) ⇌ CC(Cl)O[SiH3] + Cl (hydrogen chloride): chlorination of a saturated carbon, -141.4, -137.7
CCO[SiH3] + ClCl (chlorine) ⇌ [SiH3]OCCCl + Cl (hydrogen chloride): chlorination of a saturated carbon, -115.2, -113.8
[SiH3]C1C=CCC1 + ClCl (chlorine) ⇌ [SiH3]C1C=CCC1Cl + Cl (hydrogen chloride): chlorination of a saturated carbon, -130.5, -128.2
[SiH3]C1C=CCC1 + [H][H] (hydrogen) ⇌ [SiH3]C1CCCC1 (silylcyclopentane): hydrogenation of the C=C bond, -108.7, -74.7